## Calculated bonds broken and formed (isolated molecules, 298.15 K, bond dissociation enthalpies in kJ/mol, ±3 kJ/mol)

COC(=O)COC(=O)c1cccc(S(C)(=O)=O)c1 + methane, C -> COC(=O)c1cccc(S(C)(=O)=O)c1 + methyl acetate, COC(C)=O
Broken: O-C in COC(=O)COC(=O)c1cccc(S(C)(=O)=O)c1 352.1, C-H in methane, C 438.0
Formed: O-C in COC(=O)c1cccc(S(C)(=O)=O)c1 372.3, C-H in methyl acetate, COC(C)=O 412.1
ΔH = 790.1 - 784.4 = 5.7 kJ/mol